**Acidities (computed, isolated molecules, 298.15 K, ±0.5 kcal/mol)**

**C=CN1C=CNC=C1**

ion formed	atom	deprotonation enthalpy (kcal/mol)
C=CN1C=C[N-]C=C1	N	357.9

**OCc1cccc(S)c1**

ion formed	atom	deprotonation enthalpy (kcal/mol)
OCc1cccc([S-])c1	S	336.3
[O-]Cc1cccc(S)c1	O	365.3

**COc1cc2ccc(S)cc2o1**

ion formed	atom	deprotonation enthalpy (kcal/mol)
COc1cc2ccc([S-])cc2o1	S	339.9